## Geometry and vibrations, computed (isolated molecules, Å, at the energy minimum)

### COC(=O)[C@H]1O[C@@H]1CC(=O)O, C6H8O5

Vibrational wavenumbers, cm⁻¹: 30, 36, 68, 85, 141, 155, 193, 249, 301, 318, 403, 428, 479, 529, 636, 657, 735, 757, 867, 881, 914, 932, 994, 1042, 1088, 1122, 1149, 1179, 1187, 1217, 1224, 1242, 1286, 1307, 1380, 1420, 1466, 1478, 1497, 1508, 1515, 1815, 1818, 3066, 3068, 3110, 3152, 3161, 3173, 3185, 3771
Zero-point energy: 379.3 kJ/mol
Entropy at 298.15 K (vibrations below 60 cm^-1 counted as 60): 445.5 J/(mol K)
Rotational constants (GHz): 2.203, 0.546, 0.479

19
COC(=O)[C@H]1O[C@@H]1CC(=O)O
C 1.879 -2.223 -2.241
O 0.777 -1.844 -1.407
C 1.131 -1.237 -0.267
O 2.262 -1.030 0.078
C -0.086 -0.829 0.501
O 0.061 -0.827 1.919
C -0.033 0.425 1.255
C -1.278 1.216 1.518
C -1.517 2.239 0.442
O -0.855 2.372 -0.552
O -2.588 3.006 0.721
H 2.524 -2.922 -1.715
H 2.456 -1.345 -2.521
H 1.436 -2.688 -3.113
H -1.033 -1.196 0.127
H 0.902 0.972 1.216
H -2.144 0.555 1.573
H -1.216 1.729 2.479
H -2.678 3.627 -0.013

### COC(=O)[C@H]1CCC[C@@H](S(C)(=O)=O)C1, C9H16O4S

Vibrational wavenumbers, cm⁻¹: 22, 42, 79, 94, 110, 153, 164, 192, 207, 226, 253, 278, 289, 314, 336, 354, 383, 455, 487, 504, 516, 550, 671, 757, 775, 787, 826, 867, 890, 910, 946, 956, 969, 974, 1011, 1050, 1069, 1094, 1125, 1151, 1160, 1176, 1186, 1203, 1219, 1240, 1264, 1289, 1303, 1326, 1336, 1351, 1361, 1370, 1378, 1387, 1389, 1413, 1461, 1468, 1480, 1491, 1497, 1497, 1497, 1509, 1513, 1791, 3020, 3025, 3035, 3039, 3050, 3060, 3063, 3067, 3089, 3107, 3111, 3114, 3150, 3166, 3180, 3181
Zero-point energy: 663.0 kJ/mol
Entropy at 298.15 K (vibrations below 60 cm^-1 counted as 60): 507.7 J/(mol K)
Rotational constants (GHz): 1.285, 0.314, 0.273

30
COC(=O)[C@H]1CCC[C@@H](S(C)(=O)=O)C1
C -2.561 -2.451 2.898
O -1.456 -1.623 2.519
C -1.488 -1.202 1.245
O -2.374 -1.480 0.478
C -0.283 -0.353 0.917
C 1.019 -1.139 1.101
C 2.219 -0.266 0.757
C 2.120 0.289 -0.659
C 0.812 1.062 -0.830
S 0.766 1.668 -2.511
C -0.735 2.596 -2.619
O 1.855 2.591 -2.666
O 0.652 0.543 -3.395
C -0.399 0.198 -0.500
H -2.387 -2.712 3.935
H -3.495 -1.906 2.790
H -2.595 -3.341 2.276
H -0.278 0.475 1.635
H 0.999 -2.011 0.441
H 1.087 -1.505 2.124
H 2.280 0.561 1.470
H 3.140 -0.841 0.860
H 2.132 -0.533 -1.379
H 2.964 0.937 -0.885
H 0.832 1.962 -0.208
H -0.712 3.055 -3.605
H -0.742 3.363 -1.850
H -1.588 1.930 -2.534
H -1.327 0.761 -0.594
H -0.454 -0.629 -1.209

### CSc1ccc(S(=O)(=O)c2cccc(Cl)c2)cc1, C13H11ClO2S2

Vibrational wavenumbers, cm⁻¹: 14, 23, 37, 60, 97, 130, 140, 173, 200, 216, 245, 257, 268, 311, 323, 342, 376, 408, 423, 435, 470, 483, 494, 533, 583, 633, 636, 680, 694, 722, 746, 770, 802, 815, 835, 842, 911, 936, 972, 977, 988, 990, 1001, 1013, 1032, 1097, 1101, 1107, 1126, 1135, 1151, 1182, 1197, 1210, 1290, 1311, 1329, 1331, 1360, 1382, 1424, 1444, 1478, 1494, 1499, 1518, 1604, 1623, 1626, 1630, 3048, 3140, 3152, 3184, 3198, 3202, 3208, 3213, 3215, 3219, 3221
Zero-point energy: 554.4 kJ/mol
Entropy at 298.15 K (vibrations below 60 cm^-1 counted as 60): 550.5 J/(mol K)
Rotational constants (GHz): 0.484, 0.167, 0.147

29
CSc1ccc(S(=O)(=O)c2cccc(Cl)c2)cc1
C 2.765 -2.686 -3.510
S 1.041 -2.255 -3.763
C 0.773 -1.001 -2.570
C 1.736 -0.564 -1.658
C 1.427 0.435 -0.743
C 0.159 0.999 -0.742
S -0.239 2.242 0.437
O -1.271 3.064 -0.120
O 0.990 2.801 0.917
C -0.960 1.324 1.767
C -2.337 1.137 1.798
C -2.890 0.398 2.837
C -2.078 -0.144 3.827
C -0.705 0.065 3.774
Cl 0.302 -0.597 5.013
C -0.126 0.800 2.750
C -0.809 0.580 -1.653
C -0.502 -0.416 -2.561
H 2.930 -3.094 -2.515
H 3.413 -1.830 -3.684
H 2.984 -3.453 -4.248
H 2.727 -0.990 -1.654
H 2.170 0.789 -0.042
H -2.953 1.582 1.031
H -3.959 0.247 2.883
H -2.499 -0.718 4.638
H 0.938 0.978 2.723
H -1.783 1.049 -1.656
H -1.244 -0.743 -3.277

### C#CCC1=CC1, C6H6

Vibrational wavenumbers, cm⁻¹: 80, 118, 267, 313, 320, 469, 650, 656, 715, 765, 926, 933, 979, 1018, 1029, 1069, 1108, 1156, 1240, 1353, 1465, 1529, 1840, 2183, 3040, 3061, 3073, 3133, 3297, 3465
Zero-point energy: 246.7 kJ/mol
Entropy at 298.15 K (vibrations below 60 cm^-1 counted as 60): 332.5 J/(mol K)
Rotational constants (GHz): 12.002, 2.043, 1.785

12
C#CCC1=CC1
C -1.422 2.165 1.320
C -0.502 1.434 1.058
C 0.603 0.535 0.729
C 0.244 -0.461 -0.305
C -0.608 -0.982 -1.125
C 0.763 -1.617 -1.112
H -2.229 2.813 1.556
H 0.935 0.012 1.628
H 1.461 1.115 0.382
H -1.588 -1.004 -1.559
H 0.898 -2.583 -0.635
H 1.446 -1.428 -1.936

### ClBCc1ccco1, C5H6BClO

Vibrational wavenumbers, cm⁻¹: 48, 74, 90, 233, 296, 476, 588, 609, 628, 692, 742, 800, 822, 874, 890, 901, 930, 960, 1028, 1094, 1143, 1167, 1184, 1231, 1279, 1312, 1415, 1424, 1554, 1648, 2663, 3015, 3055, 3257, 3268, 3294
Zero-point energy: 267.3 kJ/mol
Entropy at 298.15 K (vibrations below 60 cm^-1 counted as 60): 371.9 J/(mol K)
Rotational constants (GHz): 3.396, 1.119, 1.012

14
ClBCc1ccco1
Cl -0.549 -0.933 -2.649
B -0.964 -1.866 -1.241
C -0.559 -1.410 0.199
C 0.014 -0.051 0.348
C 1.257 0.420 0.616
C 1.166 1.850 0.577
C -0.126 2.134 0.291
O -0.846 0.987 0.147
H -1.545 -2.885 -1.422
H 0.169 -2.146 0.558
H -1.428 -1.538 0.853
H 2.130 -0.176 0.814
H 1.953 2.564 0.743
H -0.672 3.050 0.166

### NC(=O)CC(=O)C(=O)Cc1ccc(N)cc1, C11H12N2O3

Vibrational wavenumbers, cm⁻¹: 33, 44, 51, 54, 72, 83, 139, 158, 212, 277, 300, 301, 350, 384, 399, 414, 423, 439, 469, 506, 526, 540, 550, 585, 636, 649, 659, 708, 741, 772, 814, 832, 840, 857, 892, 930, 954, 973, 975, 1034, 1048, 1093, 1123, 1146, 1162, 1195, 1204, 1223, 1267, 1293, 1308, 1315, 1344, 1361, 1371, 1460, 1470, 1474, 1558, 1632, 1638, 1657, 1674, 1747, 1766, 1779, 3067, 3087, 3129, 3169, 3170, 3173, 3186, 3188, 3566, 3577, 3668, 3705
Zero-point energy: 577.6 kJ/mol
Entropy at 298.15 K (vibrations below 60 cm^-1 counted as 60): 523.4 J/(mol K)
Rotational constants (GHz): 0.789, 0.459, 0.383

28
NC(=O)CC(=O)C(=O)Cc1ccc(N)cc1
N 0.239 -2.131 0.599
C -0.819 -1.745 1.354
O -0.726 -1.383 2.508
C -2.172 -1.830 0.637
C -2.126 -0.984 -0.606
O -1.773 -1.402 -1.688
C -2.510 0.495 -0.458
O -3.436 0.800 0.256
C -1.638 1.464 -1.215
C -0.217 1.266 -0.743
C 0.112 1.482 0.595
C 1.387 1.216 1.073
C 2.372 0.721 0.217
N 3.629 0.363 0.710
C 2.051 0.509 -1.126
C 0.771 0.773 -1.593
H 0.136 -2.221 -0.397
H 1.155 -1.923 0.957
H -2.930 -1.472 1.325
H -2.358 -2.863 0.348
H -1.708 1.244 -2.280
H -2.008 2.470 -1.026
H -0.642 1.845 1.283
H 1.611 1.367 2.121
H 3.894 0.842 1.555
H 4.367 0.392 0.027
H 2.804 0.122 -1.801
H 0.533 0.580 -2.631